# Calculated enthalpies of isomers (isolated molecules, 298.15 K)

## C5H12O2Si (±1.5 kJ/mol)

{"isomer": "C[Si](C)(C)COC=O", "relative_enthalpy_kj_per_mol": 0}
{"isomer": "CC[C@@H](C[SiH3])C(=O)O", "relative_enthalpy_kj_per_mol": 51}
{"isomer": "CC(=O)[C@@H](CO)C[SiH3]", "relative_enthalpy_kj_per_mol": 128}
{"isomer": "O=CC[C@@H]([SiH3])CCO", "relative_enthalpy_kj_per_mol": 162}
{"isomer": "COCC[C@@H]([SiH3])C=O", "relative_enthalpy_kj_per_mol": 195}
{"isomer": "COC[C@@H](C=O)C[SiH3]", "relative_enthalpy_kj_per_mol": 201}

## C13H18N4O3 (±1.3 kJ/mol)

{"isomer": "O=Cc1nc(NC(=O)[C@@H]2COC[C@@H]3CCCC[C@H]32)n[nH]1", "relative_enthalpy_kj_per_mol": 0}
{"isomer": "O=Cc1nc(NC(=O)[C@@H]2COC[C@H]3CCCC[C@@H]32)n[nH]1", "relative_enthalpy_kj_per_mol": 4}
{"isomer": "O=Cc1nc(NC(=O)[C@@H]2COC[C@H]3CCCC[C@H]32)n[nH]1", "relative_enthalpy_kj_per_mol": 16}
{"isomer": "O=Cc1nc(NC(=O)[C@@H]2COC[C@@H]3CCCC[C@@H]32)n[nH]1", "relative_enthalpy_kj_per_mol": 32}

## C7H13NO3 (±0.9 kJ/mol)

{"isomer": "CC[C@@H]1CON[C@H]1C(=O)OC", "relative_enthalpy_kj_per_mol": 0}
{"isomer": "CC[C@@H]1CON[C@@H]1C(=O)OC", "relative_enthalpy_kj_per_mol": 3}

## C13H19Cl2N3O3 (±1.3 kJ/mol)

{"isomer": "COc1oc(Cl)c2c1[C@@H](NC(=O)CNN)[C@]2(Cl)C(C)(C)C", "relative_enthalpy_kj_per_mol": 0}
{"isomer": "COc1oc(Cl)c2c1[C@@H](NC(=O)CNN)[C@@]2(Cl)C(C)(C)C", "relative_enthalpy_kj_per_mol": 14}

## C19H23N5 (±4 kJ/mol)

{"isomer": "c1cnc2[nH]nc(NCCCCc3ccc4c(c3)CCCN4)c2c1", "relative_enthalpy_kj_per_mol": 0}
{"isomer": "CN/C(=C/CC(C)(C)c1[nH]nc2cc(C)cnc12)c1ccncc1", "relative_enthalpy_kj_per_mol": 77}
{"isomer": "CN(c1ccc2ccnnc2n1)[C@@H]1CC[C@@H]2C[C@@H](C#N)CC[C@H]2C1", "relative_enthalpy_kj_per_mol": 78}
{"isomer": "C[C@@H]1CCC[C@H]1N(C)c1ccc(Cc2cccnn2)c2c[nH]nc12", "relative_enthalpy_kj_per_mol": 159}

## C3H4N2O4 (±1.7 kJ/mol)

{"isomer": "O=CC[C@@H](N=O)[N+](=O)[O-]", "relative_enthalpy_kj_per_mol": 0}
{"isomer": "O=[N+]([O-])[C@@H]1C[C@H]1[N+](=O)[O-]", "relative_enthalpy_kj_per_mol": 75}

## C5H7ClO2 (±0.8 kJ/mol)

{"isomer": "O=C(/C=C\\O)CCCl", "relative_enthalpy_kj_per_mol": 0}
{"isomer": "O=C(/C=C/O)CCCl", "relative_enthalpy_kj_per_mol": 33}

## C11H14BNO3 (±3 kJ/mol)

{"isomer": "Nc1ccc([C@@H]2CC[C@H](B(O)O)C2=O)cc1", "relative_enthalpy_kj_per_mol": 0}
{"isomer": "C=C[C@@H](O/C=C\\c1ccc(N)cc1)B(O)O", "relative_enthalpy_kj_per_mol": 175}
{"isomer": "C=C[C@@H](OC/C=C\\B(O)O)c1ccncc1", "relative_enthalpy_kj_per_mol": 212}